# Tautomeric equilibria, calculated (isolated molecules, 298.15 K, machine-learned potential, ±1.5 kJ/mol)

tautomer A	tautomer B	ΔH (A to B) (kJ/mol)	ΔG (A to B) (kJ/mol)	B at equilibrium (%)
NCc1cncc(=NC2CCCCC2)[nH]1	NCc1cncc(NC2CCCCC2)n1	-56	-57	>99
NCc1cn[nH]n1	NCc1cnn[nH]1	10	11	1
NCc1c[nH]nn1	NCc1cnn[nH]1	-3	-2	72
NCc1nc(O)n[nH]1	NCc1n[nH]c(O)n1	7	6	8
NCc1n[nH]c(=O)[nH]1	NCc1n[nH]c(O)n1	37	37	<1
NCc1nc(=O)[nH][nH]1	NCc1n[nH]c(O)n1	-22	-23	>99
NCc1nnc(O)[nH]1	NCc1n[nH]c(O)n1	-18	-18	>99
NCC1=NC(=NB(O)O)C(=CNO)S1	NCc1nc(NB(O)O)c(C=NO)s1	-108	-108	>99
NCc1nc(NB(O)O)c(CN=O)s1	NCc1nc(NB(O)O)c(C=NO)s1	-90	-88	>99